## Deprotonation enthalpies of C#CCC(Br)CO (computed, isolated molecules, 298.15 K, machine-learned potential, ±1.8 kJ/mol)

| ion formed | atom | deprotonation enthalpy (kJ/mol) |
| --- | --- | --- |
| C#CCC(Br)C[O-] | O | 1509.0 |
| [C-]#CCC(Br)CO | C | 1535.2 |